## Reaction energies (calculated, gas phase, 298.15 K, ±0.9 kcal/mol)

{"reaction": "CC(C)c1ccnc(CC(O)c2ccccc2)n1 → CC(C)c1ccnc(CC(=O)c2ccccc2)n1 + [H][H]", "heat_of_reaction_kcal_per_mol": 15.2}
{"reaction": "CC(C)c1cc(Cl)nc(CC(=O)c2ccccc2)n1 + Cl → CC(C)c1ccnc(CC(=O)c2ccccc2)n1 + ClCl", "heat_of_reaction_kcal_per_mol": 31.1}
{"reaction": "CC(C)c1ccnc(C(Cl)C(=O)c2ccccc2)n1 + Cl → CC(C)c1ccnc(CC(=O)c2ccccc2)n1 + ClCl", "heat_of_reaction_kcal_per_mol": 24.5}
{"reaction": "CC(C)c1ccnc(CC(=O)c2ccc(Cl)cc2)n1 + Cl → CC(C)c1ccnc(CC(=O)c2ccccc2)n1 + ClCl", "heat_of_reaction_kcal_per_mol": 29.5}
{"reaction": "Nc1ccc(C(O)C(=O)F)cc1 → Nc1ccc(C(=O)C(=O)F)cc1 + [H][H]", "heat_of_reaction_kcal_per_mol": 17.8}
{"reaction": "Nc1ccc(C(=O)C(=O)F)cc1[N+](=O)[O-] + O → Nc1ccc(C(=O)C(=O)F)cc1 + O[N+](=O)[O-]", "heat_of_reaction_kcal_per_mol": 30.4}
{"reaction": "CC(=O)F + Nc1ccc(C=O)cc1 → Nc1ccc(C(=O)C(=O)F)cc1 + C", "heat_of_reaction_kcal_per_mol": 2.9}
{"reaction": "CN=C(C(=O)F)c1ccc(N)cc1 + O → Nc1ccc(C(=O)C(=O)F)cc1 + CN", "heat_of_reaction_kcal_per_mol": 3.5}